**Computed conformers (isolated molecules, atoms numbered as in the SMILES, hydrogens last, from a machine-learned potential, ±0.004 eV)**

**Nc1cc(SCOC(F)(F)F)nnn1**

conformer	shape	ΔE (eV)
1	H15-N1-C2-C3 19°; C3-C4-S5-C6 -169°; C4-S5-C6-O7 79°; S5-C6-O7-C8 -174°; C6-O7-C8-F9 -60°	0.000
2	H15-N1-C2-C3 -168°; C3-C4-S5-C6 170°; C4-S5-C6-O7 -81°; S5-C6-O7-C8 178°; C6-O7-C8-F9 60°	0.000
3	H15-N1-C2-C3 169°; C3-C4-S5-C6 170°; C4-S5-C6-O7 -80°; S5-C6-O7-C8 177°; C6-O7-C8-F9 180°	0.002
4	H15-N1-C2-C3 -168°; C3-C4-S5-C6 -179°; C4-S5-C6-O7 177°; S5-C6-O7-C8 102°; C6-O7-C8-F9 64°	0.066

**C#CC/C=C/CC(F)(F)F**

conformer	shape	ΔE (eV)
1	C2-C3-C4-C5 0°; C4-C5-C6-C7 120°; C5-C6-C7-F8 179°	0.000
2	C2-C3-C4-C5 123°; C4-C5-C6-C7 -118°; C5-C6-C7-F8 -178°	0.024
3	C2-C3-C4-C5 124°; C4-C5-C6-C7 119°; C5-C6-C7-F8 -62°	0.033
4	C2-C3-C4-C5 0°; C4-C5-C6-C7 0°; C5-C6-C7-F8 61°	0.060
5	C2-C3-C4-C5 122°; C4-C5-C6-C7 -3°; C5-C6-C7-F8 61°	0.102